## Bonds broken and formed, computed (isolated molecules, 298.15 K, bond dissociation enthalpies in kJ/mol, ±2 kJ/mol)

N#Cc1cccc(CCBr)c1 + OO (hydrogen peroxide) → OCBr + N#Cc1cccc(CO)c1: ΔH -202.8 kJ/mol
  broken: C-C in N#Cc1cccc(CCBr)c1 325.3, O-O in OO (hydrogen peroxide) 209.5
  formed: C-O in OCBr 397.4, C-O in N#Cc1cccc(CO)c1 340.2